# Geometry and vibrations (calculated, isolated molecules, Å, at the energy minimum)

## C1C[C@H](OC2CCSCC2)N[C@H]2CNCN[C@@H]2C1, C13H25N3OS

43
C1C[C@H](OC2CCSCC2)N[C@H]2CNCN[C@@H]2C1
C -2.9097 -1.0182 0.8164
C -1.7781 -0.2486 1.4932
C -0.3750 -0.6594 1.0516
O 0.4565 0.3946 1.4980
C 1.8541 0.1477 1.3998
C 2.3450 -0.6673 2.5891
C 3.8406 -0.9419 2.5072
S 4.8204 0.5740 2.5557
C 4.0324 1.4005 1.1557
C 2.5226 1.5072 1.3120
N -0.1815 -0.9018 -0.3594
C -0.9049 -0.0527 -1.2897
C -0.0839 0.1701 -2.5507
N -0.7350 1.1694 -3.4127
C -2.1680 1.2321 -3.1856
N -2.7213 -0.0965 -2.9462
C -2.2756 -0.6451 -1.6563
C -3.3079 -0.4603 -0.5502
H -3.7875 -0.9840 1.4629
H -2.6435 -2.0761 0.7220
H -1.8927 0.8214 1.3074
H -1.8240 -0.3756 2.5752
H -0.1017 -1.5954 1.5526
H 2.0485 -0.4045 0.4734
H 1.8119 -1.6211 2.6228
H 2.1171 -0.1243 3.5081
H 4.1756 -1.5417 3.3519
H 4.0816 -1.4902 1.5937
H 4.4870 2.3882 1.0992
H 4.2881 0.8641 0.2396
H 2.2817 2.0793 2.2098
H 2.1022 2.0372 0.4550
H -0.2987 -1.8790 -0.5831
H -1.0312 0.9166 -0.8014
H 0.0246 -0.7961 -3.0575
H 0.9113 0.5116 -2.2669
H -0.5779 0.9138 -4.3770
H -2.6439 1.6582 -4.0660
H -2.3555 1.9153 -2.3478
H -3.7325 -0.0715 -2.9823
H -2.1130 -1.7223 -1.7971
H -4.2376 -0.9372 -0.8740
H -3.5206 0.6095 -0.4484

Harmonic vibrations (cm^-1): 19, 27, 51, 82, 94, 130, 153, 184, 208, 232, 256, 291, 295, 311, 331, 351, 378, 390, 417, 439, 450, 470, 503, 543, 557, 585, 602, 610, 679, 712, 717, 786, 794, 798, 808, 831, 832, 910, 920, 923, 933, 959, 980, 1005, 1012, 1025, 1033, 1042, 1056, 1067, 1076, 1102, 1106, 1120, 1132, 1146, 1151, 1162, 1166, 1183, 1204, 1209, 1224, 1234, 1250, 1262, 1270, 1278, 1281, 1302, 1317, 1326, 1336, 1342, 1344, 1350, 1354, 1361, 1382, 1391, 1392, 1405, 1413, 1416, 1421, 1429, 1470, 1470, 1476, 1479, 1487, 1494, 1494, 1498, 1501, 1507, 1520, 1532, 2965, 2972, 2992, 2999, 3006, 3013, 3016, 3028, 3034, 3038, 3039, 3044, 3052, 3056, 3075, 3076, 3084, 3091, 3092, 3105, 3107, 3109, 3518, 3544, 3560
Zero-point energy: 1017.8 kJ/mol
Entropy at 298.15 K (vibrations below 60 cm^-1 counted as 60): 547.2 J/(mol K)
Rotational constants (GHz): 0.761, 0.182, 0.158

## CP(C)C1OCCO1, C5H11O2P

19
CP(C)C1OCCO1
C 1.3752 -0.4720 1.8926
P 0.8896 -0.8791 0.1699
C 2.3469 -0.2174 -0.7302
C -0.2352 0.5852 -0.0978
O -1.3496 0.4806 0.7769
C -2.5135 0.2818 -0.0238
C -1.9418 -0.1314 -1.3658
O -0.7341 0.6199 -1.4135
H 1.6953 0.5671 1.9891
H 0.5274 -0.6452 2.5523
H 2.1924 -1.1219 2.2022
H 2.1274 -0.1882 -1.7963
H 3.1983 -0.8788 -0.5757
H 2.6145 0.7856 -0.3930
H 0.2892 1.5295 0.0827
H -3.1307 -0.4841 0.4398
H -3.0725 1.2156 -0.0990
H -1.7272 -1.2017 -1.3935
H -2.5517 0.1544 -2.2170

Harmonic vibrations (cm^-1): 56, 73, 133, 177, 184, 208, 230, 274, 332, 373, 648, 690, 734, 748, 758, 828, 876, 900, 938, 956, 969, 972, 996, 1078, 1149, 1170, 1230, 1263, 1295, 1314, 1318, 1332, 1378, 1390, 1467, 1469, 1477, 1482, 1513, 1529, 3012, 3025, 3028, 3044, 3050, 3113, 3114, 3120, 3133, 3139, 3146
Zero-point energy: 417.7 kJ/mol
Entropy at 298.15 K (vibrations below 60 cm^-1 counted as 60): 402.4 J/(mol K)
Rotational constants (GHz): 3.177, 1.275, 1.039

## C=C/C=C/C(=O)C1CC1, C8H10O

19
C=C/C=C/C(=O)C1CC1
C 1.5677 -3.2913 2.1724
C 1.4083 -2.5571 1.0637
C 0.6098 -1.3497 1.0312
C 0.4330 -0.5950 -0.0652
C -0.4049 0.6263 -0.0244
O -0.9499 0.9996 1.0009
C -0.5553 1.3792 -1.2942
C -1.8786 2.0825 -1.5126
C -0.6749 2.8853 -1.1809
H 1.0974 -3.0008 3.1020
H 2.1674 -4.1890 2.1733
H 1.8872 -2.8611 0.1404
H 0.1215 -1.0348 1.9472
H 0.8973 -0.8668 -1.0055
H -0.0498 0.9819 -2.1615
H -2.6052 1.9401 -0.7276
H -2.2567 2.1067 -2.5224
H -0.2099 3.4690 -1.9596
H -0.6044 3.2751 -0.1771

Harmonic vibrations (cm^-1): 38, 69, 105, 163, 210, 246, 281, 314, 349, 516, 624, 677, 743, 797, 836, 856, 864, 921, 941, 945, 960, 988, 1041, 1056, 1095, 1107, 1117, 1126, 1207, 1217, 1225, 1278, 1317, 1331, 1421, 1459, 1460, 1499, 1639, 1674, 1732, 3150, 3152, 3154, 3160, 3166, 3170, 3192, 3246, 3248, 3259
Zero-point energy: 414.8 kJ/mol
Entropy at 298.15 K (vibrations below 60 cm^-1 counted as 60): 399.5 J/(mol K)
Rotational constants (GHz): 6.503, 0.643, 0.612